# Electron affinities of radicals, computed (isolated molecules, 298.15 K, from a machine-learned potential, ±0.5 kcal/mol)

| radical | anion | electron affinity (kcal/mol) |
| --- | --- | --- |
| C=CCC=N[CH]C#N | C=CCC=N[CH-]C#N | 43.6 |